Bond dissociation enthalpies (calculated, gas phase, 298.15 K, some bonds left out, machine-learned potential, ±0.5 kcal/mol):

CC(=O)NC1CSNC(Cl)CC1N

bond: radicals formed; bond dissociation enthalpy (kcal/mol)
C-C: [CH3] + NC1CC(Cl)NSCC1N[C]=O; 88.6
C-N: C[C]=O + [NH]C1CSNC(Cl)CC1N; 98.6
C-N: CC([NH])=O + NC1[CH]CSNC(Cl)C1; 97.2
C-Cl: CC(=O)NC1CSN[CH]CC1N + [Cl]; 80.5
C-N: CC(=O)NC1[CH]CC(Cl)NSC1 + [NH2]; 87.5
C-H: [CH2]C(=O)NC1CSNC(Cl)CC1N + [H]; 99.9
N-H: CC(=O)[N]C1CSNC(Cl)CC1N + [H]; 109.5
C-H: CC(=O)N[C]1CSNC(Cl)CC1N + [H]; 95.8
C-H: CC(=O)NC1[CH]SNC(Cl)CC1N + [H]; 96.6
N-H: CC(=O)NC1CS[N]C(Cl)CC1N + [H]; 88.1
C-H: CC(=O)NC1CSN[C](Cl)CC1N + [H]; 92.4
C-H: CC(=O)NC1CSNC(Cl)[CH]C1N + [H]; 98.5
C-H: CC(=O)NC1CSNC(Cl)C[C]1N + [H]; 93.0
N-H: CC(=O)NC1CSNC(Cl)CC1[NH] + [H]; 101.9

CC(C)(C)C1(C)CO1

C-C: [CH3] + C[C](C)C1(C)CO1; 84.7
C-C: C[C](C)C + C[C]1CO1; 90.4
C-C: CC(C)(C)[C]1CO1 + [CH3]; 93.5
C-H: [CH2]C(C)(C)C1(C)CO1 + [H]; 101.7
C-H: [CH2]C1(C(C)(C)C)CO1 + [H]; 99.8
C-H: CC(C)(C)C1(C)[CH]O1 + [H]; 102.9

COC(=O)CC(C)CC(C)=O

C-O: [CH3] + CC(=O)CC(C)CC([O])=O; 88.1
C-O: C[O] + CC(=O)CC(C)C[C]=O; 101.2
C-C: CO[C]=O + [CH2]C(C)CC(C)=O; 95.4
C-C: [CH2]C(=O)OC + C[CH]CC(C)=O; 86.2
C-C: COC(=O)C[CH]CC(C)=O + [CH3]; 89.6
C-C: C[CH]CC(=O)OC + [CH2]C(C)=O; 84.4
C-C: [CH2]C(C)CC(=O)OC + C[C]=O; 85.2
C-C: COC(=O)CC(C)C[C]=O + [CH3]; 85.6
C-H: [CH2]OC(=O)CC(C)CC(C)=O + [H]; 100.5
C-H: COC(=O)[CH]C(C)CC(C)=O + [H]; 95.5
C-H: COC(=O)C[C](C)CC(C)=O + [H]; 96.9
C-H: [CH2]C(CC(C)=O)CC(=O)OC + [H]; 102.5
C-H: COC(=O)CC(C)[CH]C(C)=O + [H]; 93.8
C-H: [CH2]C(=O)CC(C)CC(=O)OC + [H]; 98.2

CC(=O)N[SiH2]CCN

C-C: [CH3] + NCC[SiH2]N[C]=O; 88.3
C-N: C[C]=O + [NH][SiH2]CCN; 104.1
N-Si: CC([NH])=O + NCC[SiH2]; 114.9
C-Si: CC(=O)N[SiH2] + [CH2]CN; 90.7
C-C: [CH2][SiH2]NC(C)=O + [CH2]N; 80.9
C-H: [CH2]C(=O)N[SiH2]CCN + [H]; 97.7
N-H: CC(=O)[N][SiH2]CCN + [H]; 111.5
Si-H: CC(=O)N[SiH]CCN + [H]; 93.0
C-H: CC(=O)N[SiH2][CH]CN + [H]; 97.9
C-H: CC(=O)N[SiH2]C[CH]N + [H]; 91.5
N-H: CC(=O)N[SiH2]CC[NH] + [H]; 101.0

CC(N)c1ccco1

C-C: [CH3] + N[CH]c1ccco1; 70.2
C-N: C[CH]c1ccco1 + [NH2]; 71.3
C-C: C[CH]N + [c]1ccco1; 104.8
C-H: [CH2]C(N)c1ccco1 + [H]; 102.6
C-H: C[C](N)c1ccco1 + [H]; 78.0
N-H: CC([NH])c1ccco1 + [H]; 101.1
C-H: CC(N)c1[c]cco1 + [H]; 119.7
C-H: CC(N)c1c[c]co1 + [H]; 119.6
C-H: CC(N)c1cc[c]o1 + [H]; 119.6

CC(C)(C)C1CC(N)CCC1=O

C-C: [CH3] + C[C](C)C1CC(N)CCC1=O; 84.9
C-C: C[C](C)C + NC1C[CH]C(=O)CC1; 75.3
C-N: CC(C)(C)C1C[CH]CCC1=O + [NH2]; 86.7
C-H: [CH2]C(C)(C)C1CC(N)CCC1=O + [H]; 101.7
C-H: CC(C)(C)[C]1CC(N)CCC1=O + [H]; 88.9
C-H: CC(C)(C)C1[CH]C(N)CCC1=O + [H]; 98.5
C-H: CC(C)(C)C1C[C](N)CCC1=O + [H]; 91.3
N-H: CC(C)(C)C1CC([NH])CCC1=O + [H]; 100.8
C-H: CC(C)(C)C1CC(N)[CH]CC1=O + [H]; 99.5
C-H: CC(C)(C)C1CC(N)C[CH]C1=O + [H]; 92.1